## Geometry of C=Cc1c(N(CF)c2cnnc(C)c2)ccnc1Br, C13H12BrFN4 (calculated, gas phase, Å, at the energy minimum)

Rotational constants (GHz): 0.693, 0.144, 0.140

31
C=Cc1c(N(CF)c2cnnc(C)c2)ccnc1Br
H -1.88 0.34 1.82
H -2.11 1.43 -4.36
C 0.59 1.85 0.11
C 2.54 -2.05 1.57
C -0.58 0.53 -2.14
C 0.75 -0.16 2.47
H 0.14 1.38 3.88
C -0.21 0.79 3.04
C 1.84 -1.30 0.64
N 2.41 -1.88 2.89
H -0.14 1.49 -2.35
C 0.95 -0.34 1.09
H 3.25 -2.81 1.25
H -2.14 1.63 3.11
F 1.68 2.09 -0.73
C -1.33 -0.13 -3.12
C -0.41 -0.10 -0.92
N 0.26 0.48 0.15
N -1.86 -1.34 -2.94
H -0.61 0.73 -4.94
C -0.99 -1.37 -0.80
C -1.48 0.93 2.63
C 1.55 -0.97 3.29
C -1.55 0.50 -4.46
H -0.24 2.42 -0.29
Br 1.39 -0.80 5.17
H 2.00 -1.45 -0.42
H 0.86 2.20 1.10
N -1.68 -1.96 -1.77
H -2.12 -0.18 -5.09
H -0.91 -1.94 0.11